## Computed conformers (gas phase, atoms numbered as in the SMILES, hydrogens last, machine-learned potential, ±0.1 kcal/mol)

### C=CCc1cccc(/C=C/P(C)C)c1

conformer	shape	ΔE (kcal/mol)
1	C1-C2-C3-C4 -119°; C2-C3-C4-C5 -131°; C7-C8-C9-C10 175°; C9-C10-P11-C12 -129°	0.00
2	C1-C2-C3-C4 120°; C2-C3-C4-C5 -61°; C7-C8-C9-C10 -170°; C9-C10-P11-C12 130°	0.08
3	C1-C2-C3-C4 -119°; C2-C3-C4-C5 -111°; C7-C8-C9-C10 -2°; C9-C10-P11-C12 131°	0.11

### C=CCc1cccc(/C=C\P(C)C)c1

conformer	shape	ΔE (kcal/mol)
1	C1-C2-C3-C4 3°; C2-C3-C4-C5 -89°; C7-C8-C9-C10 157°; C9-C10-P11-C12 -162°	0.00
2	C1-C2-C3-C4 -119°; C2-C3-C4-C5 73°; C7-C8-C9-C10 -151°; C9-C10-P11-C12 159°	0.40
3	C1-C2-C3-C4 -117°; C2-C3-C4-C5 -112°; C7-C8-C9-C10 -149°; C9-C10-P11-C12 57°	0.50
4	C1-C2-C3-C4 0°; C2-C3-C4-C5 -91°; C7-C8-C9-C10 -32°; C9-C10-P11-C12 -159°	0.53

### COS(=O)(=O)c1cccc(C(N)=O)c1

conformer	shape	ΔE (kcal/mol)
1	C1-O2-S3-O4 41°; O2-S3-C6-C7 105°; C9-C10-C11-N12 161°; C10-C11-N12-H21 -19°	0.00
2	C1-O2-S3-O4 173°; O2-S3-C6-C7 -73°; C9-C10-C11-N12 -162°; C10-C11-N12-H21 21°	0.02
3	C1-O2-S3-O4 -69°; O2-S3-C6-C7 -89°; C9-C10-C11-N12 -163°; C10-C11-N12-H21 19°	1.06

### N#C[C@H](c1nnsc1F)c1onnc1CC(F)F

conformer	shape	ΔE (kcal/mol)
1	C2-C3-C4-N5 148°; C2-C3-C10-O11 -133°; N13-C14-C15-C16 -70°; C14-C15-C16-F17 -179°	0.00
2	C2-C3-C4-N5 -59°; C2-C3-C10-O11 -154°; N13-C14-C15-C16 -93°; C14-C15-C16-F17 59°	0.15
3	C2-C3-C4-N5 -34°; C2-C3-C10-O11 -101°; N13-C14-C15-C16 -73°; C14-C15-C16-F17 179°	0.24
4	C2-C3-C4-N5 -73°; C2-C3-C10-O11 -23°; N13-C14-C15-C16 -102°; C14-C15-C16-F17 -177°	0.36

### Cn1nc(C[C@H](O)C(F)F)nc1C(F)F

conformer	shape	ΔE (kcal/mol)
1	N3-C4-C5-C6 -134°; C4-C5-C6-O7 -67°; C5-C6-O7-H22 48°; C5-C6-C8-F9 50°; N11-C12-C13-F14 120°; hydrogen bond O7-H···N11 2.03 Å	0.00
2	N3-C4-C5-C6 131°; C4-C5-C6-O7 58°; C5-C6-O7-H22 -41°; C5-C6-C8-F9 -59°; N11-C12-C13-F14 124°; hydrogen bond O7-H···N11 1.99 Å	0.29
3	N3-C4-C5-C6 37°; C4-C5-C6-O7 -66°; C5-C6-O7-H22 53°; C5-C6-C8-F9 -67°; N11-C12-C13-F14 121°; hydrogen bond O7-H···N3 2.04 Å	0.80
4	N3-C4-C5-C6 -47°; C4-C5-C6-O7 57°; C5-C6-O7-H22 -43°; C5-C6-C8-F9 -60°; N11-C12-C13-F14 119°; hydrogen bond O7-H···N3 2.01 Å	1.14
5	N3-C4-C5-C6 -119°; C4-C5-C6-O7 52°; C5-C6-O7-H22 179°; C5-C6-C8-F9 -65°; N11-C12-C13-F14 121°	1.67

### C=C[C@H](S/C=C\C(C)=O)C(=O)O

conformer	shape	ΔE (kcal/mol)
1	C1-C2-C3-S4 -115°; C2-C3-S4-C5 175°; C3-S4-C5-C6 -179°; C5-C6-C7-C8 0°; C2-C3-C10-O11 -144°	0.00
2	C1-C2-C3-S4 -116°; C2-C3-S4-C5 70°; C3-S4-C5-C6 173°; C5-C6-C7-C8 1°; C2-C3-C10-O11 47°	0.55
3	C1-C2-C3-S4 -119°; C2-C3-S4-C5 70°; C3-S4-C5-C6 177°; C5-C6-C7-C8 -1°; C2-C3-C10-O11 -118°	0.64
4	C1-C2-C3-S4 8°; C2-C3-S4-C5 70°; C3-S4-C5-C6 180°; C5-C6-C7-C8 0°; C2-C3-C10-O11 111°	1.41
5	C1-C2-C3-S4 113°; C2-C3-S4-C5 76°; C3-S4-C5-C6 -175°; C5-C6-C7-C8 -1°; C2-C3-C10-O11 86°	2.55